Reaction enthalpies from bond strengths (calculated, isolated molecules, 298.15 K, bond dissociation enthalpies in kcal/mol, machine-learned potential, ±0.5 kcal/mol)

NCCO[SiH2][N+](=O)[O-] + CCl -> CCN + O=[N+]([O-])[SiH2]OCCl: ΔH 4.8 kcal/mol
  broken: C-C in NCCO[SiH2][N+](=O)[O-] 87.4, C-Cl in CCl 83.6
  formed: C-C in CCN 82.5, C-Cl in O=[N+]([O-])[SiH2]OCCl 83.7